Vibrations, calculated (gas phase, harmonic)

CC(C)CO[SiH2]c1cccs1, C8H14OSSi

Harmonic vibrations (cm^-1): 8, 22, 36, 80, 112, 167, 177, 218, 240, 252, 322, 343, 411, 422, 442, 490, 578, 612, 673, 727, 759, 773, 836, 845, 854, 870, 915, 924, 926, 936, 965, 974, 987, 1029, 1080, 1107, 1129, 1163, 1198, 1211, 1244, 1300, 1335, 1361, 1380, 1407, 1417, 1432, 1446, 1494, 1498, 1510, 1515, 1521, 1538, 2229, 2286, 2989, 3027, 3028, 3034, 3048, 3098, 3103, 3116, 3128, 3202, 3223, 3251
Zero-point energy: 532 kJ/mol
Entropy at 298.15 K (vibrations below 60 cm^-1 counted as 60): 476.5 J/(mol K)
Rotational constants (GHz): 1.297, 0.469, 0.421

Cc1ccc(CN(C)/C=C/[N+](=O)[O-])cc1, C11H14N2O2

Harmonic vibrations (cm^-1): 9, 17, 28, 48, 80, 126, 142, 146, 196, 212, 282, 303, 323, 351, 388, 412, 422, 478, 490, 578, 598, 650, 717, 728, 758, 764, 783, 824, 848, 855, 896, 959, 982, 988, 1000, 1016, 1025, 1041, 1066, 1110, 1133, 1146, 1204, 1223, 1228, 1242, 1247, 1299, 1322, 1341, 1352, 1380, 1386, 1419, 1445, 1452, 1465, 1491, 1495, 1496, 1504, 1519, 1556, 1560, 1627, 1666, 1688, 3019, 3041, 3046, 3098, 3100, 3108, 3130, 3142, 3165, 3166, 3182, 3185, 3200, 3281
Zero-point energy: 624 kJ/mol
Entropy at 298.15 K (vibrations below 60 cm^-1 counted as 60): 515.7 J/(mol K)
Rotational constants (GHz): 1.260, 0.254, 0.232